Acidities of N#CCNC(=O)OCF, calculated (gas phase, 298.15 K, machine-learned potential, ±2 kJ/mol):

ion formed,atom,deprotonation enthalpy (kJ/mol)
N#CC[N-]C(=O)OCF,N,1414.3
N#C[CH-]NC(=O)OCF,C,1502.8